Bond lengths and angles, calculated (gas phase, atoms numbered as in the SMILES, hydrogens last)

CO[C@@H]1CC[C@@H](C(N)=O)C1=O:

| bond | length (Å) |
| --- | --- |
| C1-O2 | 1.418 |
| O2-C3 | 1.418 |
| C3-C4 | 1.514 |
| C4-C5 | 1.536 |
| C5-C6 | 1.526 |
| C6-C7 | 1.534 |
| C7-N8 | 1.357 |
| C7=O9 | 1.214 |
| C6-C10 | 1.528 |
| C10=O11 | 1.210 |
| C10-C3 | 1.531 |
| C1-H12 | 1.086 |
| C1-H13 | 1.091 |
| C1-H14 | 1.093 |
| C3-H15 | 1.093 |
| C4-H16 | 1.087 |
| C4-H17 | 1.092 |
| C5-H18 | 1.088 |
| C5-H19 | 1.086 |
| C6-H20 | 1.091 |
| N8-H21 | 1.007 |
| N8-H22 | 1.005 |

| angle | value (degrees) |
| --- | --- |
| C1-O2-C3 | 113.0 |
| O2-C3-C4 | 108.1 |
| O2-C3-C10 | 107.3 |
| C4-C3-C10 | 102.9 |
| C3-C4-C5 | 104.1 |
| C4-C5-C6 | 104.1 |
| C5-C6-C7 | 112.9 |
| C5-C6-C10 | 104.9 |
| C7-C6-C10 | 109.6 |
| C6-C7-N8 | 113.8 |
| C6-C7-O9 | 122.5 |
| N8-C7-O9 | 123.7 |
| C6-C10-O11 | 125.6 |
| C6-C10-C3 | 108.4 |

CO[C@@H]1CC[C@H](C(N)=O)C1=O:

| bond | length (Å) |
| --- | --- |
| C1-O2 | 1.418 |
| O2-C3 | 1.395 |
| C3-C4 | 1.520 |
| C4-C5 | 1.532 |
| C5-C6 | 1.528 |
| C6-C7 | 1.536 |
| C7-N8 | 1.356 |
| C7=O9 | 1.213 |
| C6-C10 | 1.527 |
| C10=O11 | 1.209 |
| C10-C3 | 1.531 |
| C1-H12 | 1.085 |
| C1-H13 | 1.089 |
| C1-H14 | 1.094 |
| C3-H15 | 1.102 |
| C4-H16 | 1.091 |
| C4-H17 | 1.086 |
| C5-H18 | 1.090 |
| C5-H19 | 1.086 |
| C6-H20 | 1.091 |
| N8-H21 | 1.004 |
| N8-H22 | 1.007 |

| angle | value (degrees) |
| --- | --- |
| C1-O2-C3 | 113.4 |
| O2-C3-C4 | 112.6 |
| O2-C3-C10 | 114.0 |
| C4-C3-C10 | 102.6 |
| C3-C4-C5 | 103.3 |
| C4-C5-C6 | 104.1 |
| C5-C6-C7 | 112.4 |
| C5-C6-C10 | 104.4 |
| C7-C6-C10 | 110.8 |
| C6-C7-N8 | 114.0 |
| C6-C7-O9 | 122.1 |
| N8-C7-O9 | 123.9 |
| C6-C10-O11 | 125.7 |
| C6-C10-C3 | 108.5 |

CO[C@@H]1CC[C@@H](C2CCC2)C1=O:

| bond | length (Å) |
| --- | --- |
| C1-O2 | 1.417 |
| O2-C3 | 1.420 |
| C3-C4 | 1.515 |
| C4-C5 | 1.538 |
| C5-C6 | 1.534 |
| C6-C7 | 1.523 |
| C7-C8 | 1.546 |
| C8-C9 | 1.545 |
| C9-C10 | 1.544 |
| C6-C11 | 1.524 |
| C11=O12 | 1.209 |
| C11-C3 | 1.535 |
| C10-C7 | 1.544 |
| C1-H13 | 1.093 |
| C1-H14 | 1.086 |
| C1-H15 | 1.090 |
| C3-H16 | 1.093 |
| C4-H17 | 1.088 |
| C4-H18 | 1.092 |
| C5-H19 | 1.089 |
| C5-H20 | 1.089 |
| C6-H21 | 1.091 |
| C7-H22 | 1.094 |
| C8-H23 | 1.091 |
| C8-H24 | 1.088 |
| C9-H25 | 1.089 |
| C9-H26 | 1.087 |
| C10-H27 | 1.090 |
| C10-H28 | 1.087 |

| angle | value (degrees) |
| --- | --- |
| C1-O2-C3 | 113.0 |
| O2-C3-C4 | 107.6 |
| O2-C3-C11 | 107.5 |
| C4-C3-C11 | 103.4 |
| C3-C4-C5 | 104.0 |
| C4-C5-C6 | 104.3 |
| C5-C6-C7 | 112.4 |
| C5-C6-C11 | 104.2 |
| C7-C6-C11 | 109.0 |
| C6-C7-C8 | 118.2 |
| C6-C7-C10 | 119.4 |
| C8-C7-C10 | 88.2 |
| C7-C8-C9 | 88.0 |
| C8-C9-C10 | 88.3 |

CO[C@@H]1CC[C@@H]([C@H]2CO2)C1=O:

| bond | length (Å) |
| --- | --- |
| C1-O2 | 1.419 |
| O2-C3 | 1.397 |
| C3-C4 | 1.520 |
| C4-C5 | 1.533 |
| C5-C6 | 1.531 |
| C6-C7 | 1.504 |
| C7-C8 | 1.460 |
| C8-O9 | 1.432 |
| C6-C10 | 1.530 |
| C10=O11 | 1.205 |
| C10-C3 | 1.531 |
| O9-C7 | 1.429 |
| C1-H12 | 1.086 |
| C1-H13 | 1.089 |
| C1-H14 | 1.094 |
| C3-H15 | 1.102 |
| C4-H16 | 1.087 |
| C4-H17 | 1.092 |
| C5-H18 | 1.091 |
| C5-H19 | 1.087 |
| C6-H20 | 1.095 |
| C7-H21 | 1.084 |
| C8-H22 | 1.082 |
| C8-H23 | 1.083 |

| angle | value (degrees) |
| --- | --- |
| C1-O2-C3 | 113.1 |
| O2-C3-C4 | 112.1 |
| O2-C3-C10 | 114.5 |
| C4-C3-C10 | 102.8 |
| C3-C4-C5 | 103.5 |
| C4-C5-C6 | 104.3 |
| C5-C6-C7 | 117.0 |
| C5-C6-C10 | 104.3 |
| C7-C6-C10 | 110.8 |
| C6-C7-C8 | 122.4 |
| C6-C7-O9 | 116.1 |
| C8-C7-O9 | 59.4 |
| C7-C8-O9 | 59.2 |
| C8-O9-C7 | 61.3 |

CO[C@@H]1CC[C@H]([C@@H]2CO2)C1=O:

| bond | length (Å) |
| --- | --- |
| C1-O2 | 1.418 |
| O2-C3 | 1.420 |
| C3-C4 | 1.515 |
| C4-C5 | 1.535 |
| C5-C6 | 1.531 |
| C6-C7 | 1.497 |
| C7-C8 | 1.457 |
| C8-O9 | 1.434 |
| C6-C10 | 1.530 |
| C10=O11 | 1.207 |
| C10-C3 | 1.533 |
| O9-C7 | 1.429 |
| C1-H12 | 1.093 |
| C1-H13 | 1.086 |
| C1-H14 | 1.091 |
| C3-H15 | 1.093 |
| C4-H16 | 1.087 |
| C4-H17 | 1.092 |
| C5-H18 | 1.087 |
| C5-H19 | 1.090 |
| C6-H20 | 1.095 |
| C7-H21 | 1.086 |
| C8-H22 | 1.081 |
| C8-H23 | 1.082 |

| angle | value (degrees) |
| --- | --- |
| C1-O2-C3 | 113.0 |
| O2-C3-C4 | 107.6 |
| O2-C3-C10 | 106.8 |
| C4-C3-C10 | 103.3 |
| C3-C4-C5 | 103.8 |
| C4-C5-C6 | 104.0 |
| C5-C6-C7 | 115.7 |
| C5-C6-C10 | 104.3 |
| C7-C6-C10 | 112.4 |
| C6-C7-C8 | 121.5 |
| C6-C7-O9 | 116.2 |
| C8-C7-O9 | 59.5 |
| C7-C8-O9 | 59.3 |
| C8-O9-C7 | 61.2 |

CO[C@@H]1CC[C@H]([C@H]2CO2)C1=O:

| bond | length (Å) |
| --- | --- |
| C1-O2 | 1.417 |
| O2-C3 | 1.413 |
| C3-C4 | 1.515 |
| C4-C5 | 1.535 |
| C5-C6 | 1.537 |
| C6-C7 | 1.504 |
| C7-C8 | 1.460 |
| C8-O9 | 1.437 |
| C6-C10 | 1.530 |
| C10=O11 | 1.207 |
| C10-C3 | 1.532 |
| O9-C7 | 1.429 |
| C1-H12 | 1.090 |
| C1-H13 | 1.093 |
| C1-H14 | 1.085 |
| C3-H15 | 1.094 |
| C4-H16 | 1.087 |
| C4-H17 | 1.092 |
| C5-H18 | 1.088 |
| C5-H19 | 1.089 |
| C6-H20 | 1.094 |
| C7-H21 | 1.086 |
| C8-H22 | 1.081 |
| C8-H23 | 1.082 |

| angle | value (degrees) |
| --- | --- |
| C1-O2-C3 | 113.4 |
| O2-C3-C4 | 107.1 |
| O2-C3-C10 | 109.2 |
| C4-C3-C10 | 102.3 |
| C3-C4-C5 | 103.4 |
| C4-C5-C6 | 104.6 |
| C5-C6-C7 | 113.3 |
| C5-C6-C10 | 104.2 |
| C7-C6-C10 | 113.6 |
| C6-C7-C8 | 124.0 |
| C6-C7-O9 | 116.0 |
| C8-C7-O9 | 59.6 |
| C7-C8-O9 | 59.1 |
| C8-O9-C7 | 61.3 |